Enthalpies of isomers of C6H12N2O3, computed (gas phase, 298.15 K, machine-learned potential, ±0.02 eV)

isomer: relative enthalpy (eV)
CN(C)COC(=O)[C@H](N)C=O: 1.873
CC(=O)NC[C@H](O)CC(N)=O: 0.000
CON1CCO[C@H](C(N)=O)C1: 2.989
COC(=O)CNC(=O)CCN: 0.725